Tautomeric equilibria, calculated (isolated molecules, 298.15 K, machine-learned potential, ±3 kJ/mol)

tautomer A	tautomer B	ΔH (A to B) (kJ/mol)	ΔG (A to B) (kJ/mol)
CC(O)=Nc1cc2cccc(S(C)(=O)=O)c2[nH]1	CC(=O)Nc1cc2cccc(S(C)(=O)=O)c2[nH]1	-40	-43
C=C(O)Nc1cc2cccc(S(C)(=O)=O)c2[nH]1	CC(=O)Nc1cc2cccc(S(C)(=O)=O)c2[nH]1	-104	-106
CC(=O)N=C1Cc2cccc(S(C)(=O)=O)c2N1	CC(=O)Nc1cc2cccc(S(C)(=O)=O)c2[nH]1	-27	-28
C=C(O)NC1=Nc2c(cccc2S(C)(=O)=O)C1	CC(=O)Nc1cc2cccc(S(C)(=O)=O)c2[nH]1	-108	-112
CC(O)=NC1=CC2=CC=CC([N+](=O)[O-])C2=N1	CC(=O)Nc1cc2cccc([N+](=O)[O-])c2[nH]1	-193	-193
C=C(O)NC1=Nc2c(cccc2[N+](=O)[O-])C1	CC(=O)Nc1cc2cccc([N+](=O)[O-])c2[nH]1	-121	-124
C=C(O)N=C1CC2=CC=CC(=[N+]([O-])O)C2=N1	CC(=O)Nc1cc2cccc([N+](=O)[O-])c2[nH]1	-209	-213
C=C(O)N=C1Cc2cccc([N+](=O)[O-])c2N1	CC(=O)Nc1cc2cccc([N+](=O)[O-])c2[nH]1	-110	-113
C=C(O)Nc1cccc2cc(C#N)[nH]c12	CC(=O)Nc1cccc2cc(C#N)[nH]c12	-105	-106
CC(O)=Nc1cccc2cc(C#N)[nH]c12	CC(=O)Nc1cccc2cc(C#N)[nH]c12	-47	-48
C=C(O)Nc1cccc2c1=NC(=C(O)O)C=2	CC(=O)Nc1cccc2cc(C(=O)O)[nH]c12	-231	-233
CC(O)=Nc1cccc2c1N=C(C(=O)O)C2	CC(=O)Nc1cccc2cc(C(=O)O)[nH]c12	-92	-93
C=C(O)N=C1C=CCC2=CC(=C(O)O)N=C21	CC(=O)Nc1cccc2cc(C(=O)O)[nH]c12	-282	-286
CC(=O)N=C1C=CC=C2CC(C(=O)O)N=C21	CC(=O)Nc1cccc2cc(C(=O)O)[nH]c12	-204	-201
C=C(O)C1C=c2cccc(NC(C)=O)c2=N1	CC(=O)Nc1cccc2cc(C(C)=O)[nH]c12	-176	-177
C=C(O)C1CC2=CC=CC(=NC(C)=O)C2=N1	CC(=O)Nc1cccc2cc(C(C)=O)[nH]c12	-242	-244
CC(=O)c1cc2cccc(N=C(C)O)c2[nH]1	CC(=O)Nc1cccc2cc(C(C)=O)[nH]c12	-41	-42
CC(=O)C1C=c2cccc(N=C(C)O)c2=N1	CC(=O)Nc1cccc2cc(C(C)=O)[nH]c12	-167	-170
CC(O)=Nc1cccc2cc(C(C)C)[nH]c12	CC(=O)Nc1cccc2cc(C(C)C)[nH]c12	-49	-50
C=C(O)Nc1cccc2cc(C(C)C)[nH]c12	CC(=O)Nc1cccc2cc(C(C)C)[nH]c12	-106	-107
C=C(O)Nc1cccc2cc(C3CC3)[nH]c12	CC(=O)Nc1cccc2cc(C3CC3)[nH]c12	-106	-107
CC(O)=Nc1cccc2cc(C3CC3)[nH]c12	CC(=O)Nc1cccc2cc(C3CC3)[nH]c12	-49	-49
CC(O)=Nc1cccc2cc(N(C)C)[nH]c12	CC(=O)Nc1cccc2cc(N(C)C)[nH]c12	-50	-51
C=C(O)Nc1cccc2cc(N(C)C)[nH]c12	CC(=O)Nc1cccc2cc(N(C)C)[nH]c12	-106	-108